Reaction thermochemistry (computed, gas phase, 298.15 K, ±0.02 to 0.05 eV)

reaction,heat of reaction (eV),Gibbs energy of reaction (eV)
CCC(C#N)NC(=O)c1ccccc1[N+](=O)[O-] + O = CCC(C#N)NC(=O)c1ccccc1 + O[N+](=O)[O-],1.102,1.019
C#CCC(=O)CC=C + [H][H] = C#CCC(O)CC=C,-0.761,-0.361
CCCC1CCCC2CCC2O1 + Cc1ccc(N(C)C)[nH]1 = Cc1ccc(N(C)CCCC2CCCC3CCC3O2)[nH]1 + C,-0.339,-0.112
OCc1onnc1Cl + Cl = OCc1cnno1 + ClCl,1.052,1.025
ON1CC(F)CC1Cl + Cl = ON1CCC(F)C1 + ClCl,1.380,1.340
COC(Cl)Nc1cccc(Cl)c1 + Cl = COCNc1cccc(Cl)c1 + ClCl,1.457,1.427
C[Si](C)(C)C(C=O)C(O)Cc1ccc([N+](=O)[O-])cc1 = C[Si](C)(C)C(C=O)C=Cc1ccc([N+](=O)[O-])cc1 + O,0.393,-0.147
CS(=O)C(CC=O)CC(O)CO = CS(=O)C(CC=O)CC1CO1 + O,0.965,0.474